Computed bonds broken and formed (gas phase, 298.15 K, bond dissociation enthalpies in kJ/mol, machine-learned potential, ±2 kJ/mol)

CC(C)CC(C)CCO + Cl → CC(C)Cl + CC(C)CCO
Broken: C-C in CC(C)CC(C)CCO 362.6, Cl-H in Cl 431.1
Formed: C-Cl in CC(C)Cl 356.8, C-H in CC(C)CCO 423.7
ΔH = 793.7 - 780.5 = 13.2 kJ/mol

COCC(F)F + CCl → COC + FC(F)CCl
Broken: O-C in COCC(F)F 358.3, C-Cl in CCl 349.7
Formed: O-C in COC 349.5, C-Cl in FC(F)CCl 350.5
ΔH = 708.0 - 700.0 = 8.0 kJ/mol